**Calculated addition of water to the C≡N bond with O by substituent (isolated molecules, 298.15 K, machine-learned potential, ±0.03 eV)**

substituent: molecule; product; reaction enthalpy (eV)
carboxy: N#CC(N)(Cc1ccc(N)cc1)C(=O)O; NC(=O)C(N)(Cc1ccc(N)cc1)C(=O)O; -1.208
formyl: N#CC(N)(C=O)Cc1ccc(N)cc1; NC(=O)C(N)(C=O)Cc1ccc(N)cc1; -1.127
propynyl: CC#CC(N)(C#N)Cc1ccc(N)cc1; CC#CC(N)(Cc1ccc(N)cc1)C(N)=O; -0.970
fluoro: N#CC(N)(F)Cc1ccc(N)cc1; NC(=O)C(N)(F)Cc1ccc(N)cc1; -0.958
H: N#CC(N)Cc1ccc(N)cc1; NC(=O)C(N)Cc1ccc(N)cc1; -0.899
methoxymethyl: COCC(N)(C#N)Cc1ccc(N)cc1; COCC(N)(Cc1ccc(N)cc1)C(N)=O; -0.894